Bond dissociation enthalpies (calculated, isolated molecules, 298.15 K, ±0.4 kcal/mol):

CC(C)CC(N)=O

| bond | radicals formed | bond dissociation enthalpy (kcal/mol) |
| --- | --- | --- |
| C-C | isopropyl radical, C[CH]C + [CH2]C(N)=O | 85.0 |
| C-C | [CH2]C(C)C + N[C]=O | 87.7 |
| C-C | methyl radical, [CH3] + C[CH]CC(N)=O | 88.5 |
| C-H | CC(C)[CH]C(N)=O + hydrogen atom, [H] | 94.7 |
| C-H | C[C](C)CC(N)=O + hydrogen atom, [H] | 97.2 |
| C-N | CC(C)C[C]=O + amino radical, [NH2] | 98.4 |
| C-H | [CH2]C(C)CC(N)=O + hydrogen atom, [H] | 101.9 |
| N-H | CC(C)CC([NH])=O + hydrogen atom, [H] | 112.0 |

CNC(=O)NCC(N)=O

| bond | radicals formed | bond dissociation enthalpy (kcal/mol) |
| --- | --- | --- |
| C-C | [CH2]NC(=O)NC + N[C]=O | 82.9 |
| C-H | CNC(=O)N[CH]C(N)=O + hydrogen atom, [H] | 84.3 |
| C-N | CNC([NH])=O + [CH2]C(N)=O | 89.0 |
| C-N | methyl radical, [CH3] + [NH]C(=O)NCC(N)=O | 90.1 |
| C-N | CN[C]=O + [NH]CC(N)=O | 93.7 |
| C-H | [CH2]NC(=O)NCC(N)=O + hydrogen atom, [H] | 94.0 |
| C-N | C[NH] + NC(=O)CN[C]=O | 95.3 |
| C-N | CNC(=O)NC[C]=O + amino radical, [NH2] | 101.2 |
| N-H | C[N]C(=O)NCC(N)=O + hydrogen atom, [H] | 101.8 |
| N-H | CNC(=O)[N]CC(N)=O + hydrogen atom, [H] | 102.0 |
| N-H | CNC(=O)NCC([NH])=O + hydrogen atom, [H] | 114.1 |

COCCC(=O)S

| bond | radicals formed | bond dissociation enthalpy (kcal/mol) |
| --- | --- | --- |
| C-S | COCC[C]=O + sulfanyl radical, [SH] | 74.7 |
| C-C | [CH2]OC + [CH2]C(=O)S | 81.9 |
| C-C | [CH2]COC + O=[C]S | 81.9 |
| C-O | methyl radical, [CH3] + [O]CCC(=O)S | 84.6 |
| C-O | methoxy radical, C[O] + [CH2]CC(=O)S | 85.8 |
| S-H | COCCC(=O)[S] + hydrogen atom, [H] | 88.7 |
| C-H | COC[CH]C(=O)S + hydrogen atom, [H] | 93.8 |
| C-H | CO[CH]CC(=O)S + hydrogen atom, [H] | 94.5 |
| C-H | [CH2]OCCC(=O)S + hydrogen atom, [H] | 96.6 |